## Bond lengths and angles, computed (isolated molecules, atoms numbered as in the SMILES, hydrogens last)

### O/N=C\N(C[C@@H]1CCCc2nncnc2N1)c1ncccn1

bond,length (Å)
O1-N2,1.410
N2=C3,1.280
C3-N4,1.389
N4-C5,1.462
C5-C6,1.533
C6-C7,1.525
C7-C8,1.524
C8-C9,1.526
C9-C10,1.500
C10:N11,1.322
N11:N12,1.342
N12:C13,1.323
C13:N14,1.336
N14:C15,1.325
C15-N16,1.370
N4-C17,1.395
C17:N18,1.336
N18:C19,1.331
C19:C20,1.386
C20:C21,1.387
C21:N22,1.331
N16-C6,1.468
N22:C17,1.336
C15:C10,1.421

angle,value (degrees)
O1-N2-C3,113.4
N2-C3-N4,129.7
C3-N4-C5,121.4
C3-N4-C17,117.4
C5-N4-C17,119.3
N4-C5-C6,112.7
C5-C6-C7,110.2
C5-C6-N16,112.6
C7-C6-N16,113.8
C6-C7-C8,115.8
C7-C8-C9,113.7
C8-C9-C10,117.0
C9-C10-N11,116.4
C9-C10-C15,123.5

### O/N=C/N(O)[C@@H](O)Cc1n[nH]c(C(F)(F)F)n1

bond,length (Å)
O1-N2,1.409
N2=C3,1.273
C3-N4,1.390
N4-O5,1.402
N4-C6,1.448
C6-O7,1.407
C6-C8,1.523
C8-C9,1.488
C9:N10,1.324
N10:N11,1.348
N11:C12,1.337
C12-C13,1.497
C13-F14,1.340
C13-F15,1.327
C13-F16,1.326
C12:N17,1.313
N17:C9,1.368

angle,value (degrees)
O1-N2-C3,109.4
N2-C3-N4,121.0
C3-N4-O5,112.5
C3-N4-C6,113.7
O5-N4-C6,111.4
N4-C6-O7,108.8
N4-C6-C8,109.3
O7-C6-C8,112.6
C6-C8-C9,111.9
C8-C9-N10,123.2
C8-C9-N17,122.9
N10-C9-N17,113.9
C9-N10-N11,102.7
N10-N11-C12,110.0

### O/N=C\N(c1ccccc1)[C@@H]1CCCN1

bond,length (Å)
O1-N2,1.424
N2=C3,1.284
C3-N4,1.373
N4-C5,1.426
C5:C6,1.394
C6:C7,1.390
C7:C8,1.391
C8:C9,1.391
C9:C10,1.391
N4-C11,1.461
C11-C12,1.545
C12-C13,1.534
C13-C14,1.523
C14-N15,1.460
C10:C5,1.394
N15-C11,1.461

angle,value (degrees)
O1-N2-C3,113.9
N2-C3-N4,134.0
C3-N4-C5,115.9
C3-N4-C11,123.2
C5-N4-C11,119.8
N4-C5-C6,119.4
N4-C5-C10,120.8
C6-C5-C10,119.8
C5-C6-C7,120.1
C6-C7-C8,120.2
C7-C8-C9,119.6
C8-C9-C10,120.6
C9-C10-C5,119.7
N4-C11-C12,113.8